Computed geometry and vibrations (gas phase, Å, at the energy minimum)

N#Cc1ccc(/C=C\C=C\CF)cc1, C12H10FN

Frequencies (harmonic, cm-1): 31, 37, 70, 94, 127, 146, 172, 209, 234, 291, 378, 398, 413, 444, 473, 534, 550, 566, 636, 657, 711, 760, 775, 829, 850, 859, 882, 978, 981, 986, 996, 1020, 1036, 1039, 1096, 1129, 1152, 1197, 1214, 1226, 1244, 1267, 1306, 1318, 1332, 1342, 1406, 1432, 1454, 1515, 1544, 1597, 1650, 1659, 1704, 2279, 3054, 3109, 3152, 3160, 3167, 3173, 3187, 3197, 3210, 3212
Zero-point energy: 117.0 kcal/mol
Entropy at 298.15 K (vibrations below 60 cm^-1 counted as 60): 476.5 J/(mol K)
Rotational constants (GHz): 1.333, 0.265, 0.229

24
N#Cc1ccc(/C=C\C=C\CF)cc1
N -0.1944 5.5775 -1.3497
C -0.3928 4.4422 -1.2334
C -0.6330 3.0355 -1.0932
C -0.5082 2.4269 0.1566
C -0.7348 1.0649 0.2864
C -1.0815 0.2864 -0.8234
C -1.3312 -1.1589 -0.7252
C -0.6233 -2.0569 -0.0146
C 0.5853 -1.7985 0.7473
C 1.1980 -2.7367 1.4824
C 2.4694 -2.4887 2.2123
F 2.2946 -2.7484 3.5687
C -1.2330 0.9189 -2.0629
C -1.0039 2.2773 -2.2058
H -0.2464 3.0241 1.0179
H -0.6718 0.6054 1.2623
H -2.1601 -1.5279 -1.3177
H -0.9543 -3.0886 -0.0396
H 1.0254 -0.8101 0.6886
H 0.7761 -3.7324 1.5614
H 2.7882 -1.4525 2.1072
H 3.2663 -3.1477 1.8667
H -1.5228 0.3325 -2.9242
H -1.1119 2.7557 -3.1680

N#Cc1ccc(/C=C\C=C\CN)cc1, C12H12N2

Frequencies (harmonic, cm-1): 32, 55, 56, 93, 129, 158, 185, 209, 239, 284, 298, 322, 404, 414, 423, 511, 548, 562, 611, 631, 660, 713, 747, 772, 821, 831, 857, 860, 878, 941, 978, 980, 996, 1008, 1028, 1039, 1102, 1126, 1131, 1175, 1197, 1215, 1227, 1249, 1288, 1316, 1330, 1336, 1344, 1430, 1433, 1453, 1501, 1544, 1597, 1647, 1656, 1662, 1703, 2278, 2972, 3045, 3143, 3145, 3166, 3184, 3197, 3202, 3209, 3215, 3507, 3597
Zero-point energy: 132.7 kcal/mol
Entropy at 298.15 K (vibrations below 60 cm^-1 counted as 60): 482.8 J/(mol K)
Rotational constants (GHz): 1.265, 0.307, 0.256

26
N#Cc1ccc(/C=C\C=C\CN)cc1
N 1.2295 5.7715 -0.0585
C 0.8765 4.7095 -0.3577
C 0.4368 3.3954 -0.7256
C 1.2136 2.2823 -0.4003
C 0.7852 1.0124 -0.7547
C -0.4276 0.8250 -1.4289
C -0.9196 -0.5014 -1.8230
C -0.8217 -1.6493 -1.1246
C -0.2728 -1.8192 0.2081
C -0.1508 -3.0225 0.7852
C 0.3799 -3.2595 2.1639
N 0.6734 -2.0166 2.8655
C -1.1780 1.9559 -1.7741
C -0.7613 3.2291 -1.4234
H 2.1510 2.4182 0.1190
H 1.4091 0.1609 -0.5273
H -1.4427 -0.5358 -2.7715
H -1.2309 -2.5426 -1.5832
H 0.0364 -0.9450 0.7635
H -0.4532 -3.9089 0.2363
H 1.3086 -3.8304 2.0868
H -0.3292 -3.9075 2.6952
H 1.1322 -2.2138 3.7435
H -0.1860 -1.5304 3.0873
H -2.1060 1.8285 -2.3153
H -1.3523 4.0944 -1.6861

N#Cc1ccc(/C=C/C=C/CO)cc1, C12H11NO

Frequencies (harmonic, cm-1): 20, 45, 60, 70, 118, 142, 184, 207, 229, 272, 320, 330, 400, 406, 440, 476, 524, 543, 557, 570, 657, 732, 742, 810, 846, 850, 863, 893, 953, 961, 977, 988, 1018, 1037, 1050, 1116, 1130, 1169, 1196, 1200, 1225, 1242, 1258, 1310, 1321, 1331, 1336, 1354, 1384, 1422, 1444, 1512, 1546, 1602, 1654, 1666, 1698, 2279, 3023, 3095, 3139, 3146, 3152, 3162, 3184, 3197, 3211, 3213, 3835
Zero-point energy: 124.4 kcal/mol
Entropy at 298.15 K (vibrations below 60 cm^-1 counted as 60): 486.7 J/(mol K)
Rotational constants (GHz): 3.541, 0.185, 0.178

25
N#Cc1ccc(/C=C/C=C/CO)cc1
N 1.9836 -6.1147 -1.9642
C 1.6117 -5.0410 -1.7390
C 1.1520 -3.7132 -1.4569
C 0.4065 -3.0139 -2.4054
C -0.0328 -1.7307 -2.1200
C 0.2518 -1.1193 -0.8939
C -0.2478 0.2324 -0.6509
C -0.1149 0.9434 0.4832
C -0.6484 2.2796 0.6416
C -0.5209 3.0054 1.7626
C -1.0803 4.3797 1.9243
O -1.9870 4.4577 3.0175
C 1.0055 -1.8364 0.0459
C 1.4514 -3.1163 -0.2280
H 0.1770 -3.4764 -3.3541
H -0.6109 -1.1893 -2.8571
H -0.7811 0.6877 -1.4791
H 0.4059 0.5258 1.3373
H -1.1742 2.7046 -0.2082
H -0.0058 2.5879 2.6216
H -1.5560 4.7011 0.9934
H -0.2898 5.0907 2.1602
H -2.6778 3.8086 2.8687
H 1.2499 -1.3915 0.9996
H 2.0323 -3.6619 0.5011

N#Cc1ccc(/C=C\C=C\CO)cc1, C12H11NO

Frequencies (harmonic, cm-1): 29, 51, 66, 85, 114, 141, 192, 202, 252, 274, 328, 386, 412, 414, 440, 472, 526, 548, 570, 638, 661, 717, 748, 779, 830, 856, 860, 876, 954, 978, 981, 996, 1020, 1039, 1044, 1097, 1127, 1135, 1195, 1201, 1216, 1228, 1255, 1297, 1317, 1327, 1342, 1368, 1419, 1432, 1453, 1512, 1545, 1598, 1648, 1658, 1700, 2280, 3022, 3095, 3149, 3151, 3163, 3170, 3187, 3198, 3211, 3213, 3835
Zero-point energy: 124.7 kcal/mol
Entropy at 298.15 K (vibrations below 60 cm^-1 counted as 60): 483.1 J/(mol K)
Rotational constants (GHz): 1.383, 0.263, 0.233

25
N#Cc1ccc(/C=C\C=C\CO)cc1
N -3.0148 -2.7773 4.2517
C -2.3071 -2.5107 3.3745
C -1.4323 -2.1792 2.2880
C -1.3634 -3.0108 1.1684
C -0.5137 -2.6845 0.1248
C 0.2673 -1.5234 0.1627
C 1.1509 -1.2218 -0.9717
C 1.4052 -0.0116 -1.5048
C 0.7964 1.2529 -1.1329
C 1.1725 2.4254 -1.6649
C 0.5240 3.7274 -1.3284
O -0.0359 4.3520 -2.4769
C 0.2052 -0.7147 1.3030
C -0.6380 -1.0336 2.3563
H -1.9710 -3.9027 1.1262
H -0.4585 -3.3305 -0.7409
H 1.6196 -2.0819 -1.4349
H 2.1042 0.0304 -2.3323
H -0.0144 1.2415 -0.4137
H 1.9708 2.4566 -2.3993
H 1.2589 4.4363 -0.9495
H -0.2321 3.5781 -0.5523
H -0.6607 3.7369 -2.8664
H 0.8440 0.1532 1.3774
H -0.6771 -0.4079 3.2360